Bond dissociation enthalpies of C#CCOCC(=O)OC, computed (gas phase, 298.15 K, some bonds left out, ±0.5 kcal/mol):

bond	radicals formed	bond dissociation enthalpy (kcal/mol)
C-C	[C]#C + [CH2]OCC(=O)OC	119.6
C-O	C#C[CH2] + COC(=O)C[O]	72.9
C-O	C#CC[O] + [CH2]C(=O)OC	79.7
C-C	C#CCO[CH2] + CO[C]=O	87.8
C-O	C#CCOC[C]=O + C[O] (methoxy radical)	98.3
C-H	[C]#CCOCC(=O)OC + [H] (hydrogen atom)	131.6
C-H	C#C[CH]OCC(=O)OC + [H] (hydrogen atom)	84.2
C-H	C#CCO[CH]C(=O)OC + [H] (hydrogen atom)	88.3
C-H	C#CCOCC(=O)O[CH2] + [H] (hydrogen atom)	98.4